Calculated vibrations of COP(=O)(OC)c1ccc(C(C)C)cc1, C11H17O3P (gas phase, harmonic):

Frequencies (harmonic, cm-1): 22, 37, 51, 67, 80, 101, 108, 113, 150, 191, 207, 222, 237, 242, 266, 291, 343, 346, 390, 411, 437, 482, 496, 559, 568, 641, 653, 750, 770, 822, 845, 857, 868, 913, 934, 974, 981, 999, 1040, 1072, 1083, 1103, 1123, 1140, 1160, 1181, 1190, 1192, 1206, 1215, 1216, 1245, 1298, 1310, 1329, 1352, 1379, 1403, 1421, 1440, 1480, 1482, 1493, 1497, 1508, 1509, 1510, 1514, 1517, 1518, 1542, 1609, 1654, 3033, 3035, 3038, 3045, 3056, 3107, 3112, 3117, 3119, 3129, 3139, 3165, 3170, 3175, 3176, 3194, 3200
Zero-point energy: 702 kJ/mol
Entropy at 298.15 K (vibrations below 60 cm^-1 counted as 60): 556.6 J/(mol K)
Rotational constants (GHz): 1.224, 0.257, 0.248